# Bonds broken and formed, computed (gas phase, 298.15 K, bond dissociation enthalpies in kcal/mol, from a machine-learned potential, ±0.6 kcal/mol)

CC(C)c1c[nH]c2cc(C(=O)O)ccc12 + chloromethane (CCl) → ethane (CC) + CC(Cl)c1c[nH]c2cc(C(=O)O)ccc12: ΔH -2.6 kcal/mol
  broken: C-C in CC(C)c1c[nH]c2cc(C(=O)O)ccc12 77.4, C-Cl in chloromethane (CCl) 83.6
  formed: C-C in ethane (CC) 90.0, C-Cl in CC(Cl)c1c[nH]c2cc(C(=O)O)ccc12 73.6

CC(C)c1c[nH]c2cc(C(C)(C)C)ccc12 + water (O) → 2-propanol (CC(C)O) + CC(C)(C)c1ccc2cc[nH]c2c1: ΔH 11.6 kcal/mol
  broken: C-C in CC(C)c1c[nH]c2cc(C(C)(C)C)ccc12 108.2, O-H in water (O) 118.6
  formed: C-O in 2-propanol (CC(C)O) 95.4, C-H in CC(C)(C)c1ccc2cc[nH]c2c1 119.8